Computed enthalpies of isomers (gas phase, 298.15 K)

C8H19N3OSi (±0.01 eV)

| isomer | enthalpy above the lowest of these (eV) |
| --- | --- |
| C[Si](C)(C)N1[C@H](NO)CC[C@@H]2N[C@@H]21 | 0.038 |
| C[Si](C)(C)N1[C@H](NO)CC[C@H]2N[C@H]21 | 0.000 |
| C[Si](C)(C)N1[C@H](NO)CC[C@H]2N[C@@H]21 | 1.779 |
| C[Si](C)(C)N1[C@H](NO)CC[C@@H]2N[C@H]21 | 1.831 |

C7H14O2S (±0.02 eV)

| isomer | enthalpy above the lowest of these (eV) |
| --- | --- |
| CC(C)(C)CC(=O)SCO | 0.020 |
| CC(=O)OCSCC(C)C | 0.000 |
| C[S@](=O)[C@@H]1CC[C@@H](O)CC1 | 0.782 |
| COC(=O)CSCC(C)C | 0.089 |

C9H9NO2 (±0.01 eV)

| isomer | enthalpy above the lowest of these (eV) |
| --- | --- |
| O=[N+]([O-])C/C=C\c1ccccc1 | 0.059 |
| O=[N+]([O-])C/C=C/c1ccccc1 | 0.000 |